Bond dissociation enthalpy by substituent, calculated (isolated molecules, 298.15 K, ±0.03 eV)

substituent	molecule	product	bond dissociation enthalpy (eV)
H	CCC(C)(OC)OC	[CH2]OC(C)(CC)OC + [H]	4.162
acetyl	CCC(CC(C)=O)(OC)OC	[CH2]OC(CC)(CC(C)=O)OC + [H]	4.166
2-hydroxyethyl	CCC(CCCO)(OC)OC	[CH2]OC(CC)(CCCO)OC + [H]	4.175
2-thienyl	CCC(Cc1cccs1)(OC)OC	[CH2]OC(CC)(Cc1cccs1)OC + [H]	4.184
phenyl	CCC(Cc1ccccc1)(OC)OC	[CH2]OC(CC)(Cc1ccccc1)OC + [H]	4.188
dihydroxyboryl	CCC(CB(O)O)(OC)OC	[CH2]OC(CC)(CB(O)O)OC + [H]	4.191
2-oxopropyl	CCC(CCC(C)=O)(OC)OC	[CH2]OC(CC)(CCC(C)=O)OC + [H]	4.198
oxiranyl	CCC(CC1CO1)(OC)OC	[CH2]OC(CC)(CC1CO1)OC + [H]	4.198